# Tautomeric equilibria, calculated (gas phase, 298.15 K, machine-learned potential, ±0.3 kcal/mol)

tautomer A: tautomer B, ΔH (A to B) (kcal/mol), ΔG (A to B) (kcal/mol)
- N=C(O)CC(F)(F)F: NC(=O)CC(F)(F)F, -12.4, -12.6
- N=C(O)CC(F)(F)F: NC(O)=CC(F)(F)F, 7.0, 7.1
- N=C(O)CC1CO1: NC(O)=CC1CO1, 6.7, 7.1
- N=C(O)CC1CO1: NC(=O)CC1CO1, -12.7, -12.9
- N=C(O)CS: NC(O)=CS, 6.1, 6.3
- N=C(O)CS: NC(=O)CS, -11.7, -12.2
- N=C(O)CS: NC(O)C=S, 16.2, 16.1
- N=C(O)C[N+](=O)[O-]: N=C(O)C=[N+]([O-])O, 5.9, 6.3
- N=C(O)C[N+](=O)[O-]: NC(O)=C[N+](=O)[O-], -5.5, -5.0
- N=C(O)C[N+](=O)[O-]: NC(=O)C=[N+]([O-])O, -7.3, -7.2
- N=C(O)Cc1ccco1: NC(O)=Cc1ccco1, 4.5, 4.9
- N=C(O)Cc1ccco1: NC(=O)Cc1ccco1, -11.6, -11.8
- N=C(S)CCCO: NC(S)=CCCO, 6.4, 5.7
- N=C(S)CCCO: NC(=S)CCCO, -8.6, -8.4
- N=CCB(O)O: NC=CB(O)O, 0.6, 0.6
- N=CCBr: NC=CBr, -0.5, -0.3
- N=CCC(F)(F)F: NC=CC(F)(F)F, -1.3, -1.1
- N=CCC1CCC1: NC=CC1CCC1, 1.6, 1.4
- N=CCCCl: NC=CCCl, -0.1, 0.2
- N=CCOC(F)(F)F: NC=COC(F)(F)F, -0.6, -0.7